# Interaction energies, calculated (gas phase, molecules kept rigid in the shapes that they have in contact, zero with the same shapes far apart, ±0.1 kcal/mol)

## N#CC[P@@H]CN and ethanol, CCO, N···H

distance (Å),energy (kcal/mol)
1.55,-3.0
1.75,-7.2
1.95,-8.1
2.15,-7.6
2.35,-6.5
2.65,-4.8
2.95,-3.4
3.45,-1.8
3.95,-0.9
4.95,-0.1
5.95,0.0
7.95,0.1

## COC[C@@H](C)Cl and hydrogen sulfide, S, O···S

distance (Å),energy (kcal/mol)
3.05,-1.2
3.25,-3.1
3.45,-3.5
3.65,-3.2
3.85,-2.8
4.15,-2.1
4.45,-1.5
4.95,-0.8
5.45,-0.5
6.45,-0.2
7.45,-0.1
9.45,0.0

## O[C@@H]1C=CCC1 and benzene, c1ccccc1, C···C

distance (Å),energy (kcal/mol)
3.18,-1.4
3.38,-2.9
3.58,-3.2
3.78,-3.0
3.98,-2.6
4.28,-2.0
4.58,-1.5
5.08,-0.9
5.58,-0.5
6.58,-0.2
7.58,-0.1
9.58,0.0

## pyridinium, c1cc[nH+]cc1 and cyclopentadiene, C1=CCC=C1, H···C

distance (Å),energy (kcal/mol)
1.79,-9.3
1.99,-13.5
2.19,-14.5
2.39,-13.9
2.59,-12.6
2.89,-10.3
3.19,-8.2
3.69,-5.6
4.19,-3.9
5.19,-2.0
6.19,-1.2
8.19,-0.5

## CC(=O)CCN and hydrogen cyanide, C#N, N···H

distance (Å),energy (kcal/mol)
1.68,-4.5
1.88,-7.5
2.08,-8.2
2.28,-7.8
2.48,-6.9
2.78,-5.5
3.08,-4.2
3.58,-2.7
4.08,-1.7
5.08,-0.7
6.08,-0.3
8.08,-0.1

## C[C@@H](F)C(F)F and hydrogen fluoride, F, F···H

distance (Å),energy (kcal/mol)
1.39,0.0
1.59,-4.6
1.79,-5.5
1.99,-5.0
2.19,-4.2
2.49,-3.0
2.79,-2.1
3.29,-1.2
3.79,-0.7
4.79,-0.2
5.79,-0.1
7.79,0.0